**Tautomeric equilibria, computed (gas phase, 298.15 K, from a machine-learned potential, ±0.016 eV)**

| tautomer A | tautomer B | ΔH (A to B) (eV) | ΔG (A to B) (eV) | B at equilibrium (%) |
| --- | --- | --- | --- | --- |
| C#COC(C)=O | C#COC(=C)O | 1.088 | 1.100 | <1 |
| C#CCC#CCC(C)=O | C#CCC#CCC(=C)O | 0.490 | 0.513 | <1 |
| C#CCC#CCC(C)=O | C#CCC#CC=C(C)O | 0.113 | 0.138 | <1 |
| C#CCC(=O)OC | C#CC=C(O)OC | 0.731 | 0.763 | <1 |